**Computed torsional energies (isolated molecules, the rest relaxed at each angle, atoms numbered as in the SMILES, hydrogens last, machine-learned potential, ±0.4 kJ/mol)**

COCC1CCCCC1

C1-O2-C3-C4 angle (degrees),relative energy (kJ/mol)
-165,1
-150,5
-135,8
-120,9
-105,10
-90,13
-75,14
-60,17
-45,24
-30,33
-15,41
0,46
15,41
30,33
45,24
60,17
75,14
90,13
105,10
120,9
135,8
150,5
165,1
180,0

COC(=O)c1ccn[nH]1

O2-C3-C5-C6 angle (degrees),relative energy (kJ/mol)
-165,5
-150,10
-135,18
-120,27
-105,35
-90,38
-75,32
-60,23
-45,14
-30,6
-15,2
0,0
15,2
30,6
45,14
60,23
75,32
90,38
105,35
120,27
135,18
150,10
165,5
180,4

CC#C/C=C/C(=O)OC

C4-C5-C6-O7 angle (degrees),relative energy (kJ/mol)
-165,4
-150,7
-135,12
-120,18
-105,25
-90,28
-75,25
-60,19
-45,12
-30,5
-15,1
0,0
15,1
30,5
45,12
60,19
75,25
90,28
105,25
120,18
135,12
150,7
165,4
180,3